# Computed bond dissociation enthalpies (gas phase, 298.15 K, machine-learned potential, ±0.6 kcal/mol)

## COCc1ccc(P(C)C)o1

| bond | radicals formed | bond dissociation enthalpy (kcal/mol) |
| --- | --- | --- |
| C-O | methyl radical, [CH3] + CP(C)c1ccc(C[O])o1 | 84.9 |
| C-O | methoxy radical, C[O] + [CH2]c1ccc(P(C)C)o1 | 68.4 |
| C-C | [CH2]OC + CP(C)c1cc[c]o1 | 106.5 |
| C-P | COCc1cc[c]o1 + C[P]C | 95.1 |
| C-P | COCc1ccc([P]C)o1 + methyl radical, [CH3] | 69.7 |
| C-H | [CH2]OCc1ccc(P(C)C)o1 + hydrogen atom, [H] | 96.8 |
| C-H | CO[CH]c1ccc(P(C)C)o1 + hydrogen atom, [H] | 82.9 |
| C-H | COCc1[c]cc(P(C)C)o1 + hydrogen atom, [H] | 119.6 |
| C-H | COCc1c[c]c(P(C)C)o1 + hydrogen atom, [H] | 119.8 |
| C-H | [CH2]P(C)c1ccc(COC)o1 + hydrogen atom, [H] | 98.8 |

## 2-methoxymethylfuran, COCc1ccco1

| bond | radicals formed | bond dissociation enthalpy (kcal/mol) |
| --- | --- | --- |
| C-O | methyl radical, [CH3] + [O]Cc1ccco1 | 84.3 |
| C-O | methoxy radical, C[O] + [CH2]c1ccco1 | 68.8 |
| C-C | [CH2]OC + [c]1ccco1 | 107.3 |
| C-H | [CH2]OCc1ccco1 + hydrogen atom, [H] | 96.5 |
| C-H | CO[CH]c1ccco1 + hydrogen atom, [H] | 83.5 |
| C-H | COCc1[c]cco1 + hydrogen atom, [H] | 119.8 |
| C-H | COCc1c[c]co1 + hydrogen atom, [H] | 119.9 |
| C-H | COCc1cc[c]o1 + hydrogen atom, [H] | 119.6 |

## COP(=O)(OC)Oc1ccc(N(C)C)o1

| bond | radicals formed | bond dissociation enthalpy (kcal/mol) |
| --- | --- | --- |
| C-O | methyl radical, [CH3] + COP([O])(=O)Oc1ccc(N(C)C)o1 | 56.6 |
| O-P | methoxy radical, C[O] + CO[P](=O)Oc1ccc(N(C)C)o1 | 112.0 |
| O-P | CO[P](=O)OC + CN(C)c1ccc([O])o1 | 61.3 |
| C-O | COP([O])(=O)OC + CN(C)c1cc[c]o1 | 110.4 |
| C-N | COP(=O)(OC)Oc1cc[c]o1 + C[N]C | 104.6 |
| C-N | C[N]c1ccc(OP(=O)(OC)OC)o1 + methyl radical, [CH3] | 59.2 |
| C-H | [CH2]OP(=O)(OC)Oc1ccc(N(C)C)o1 + hydrogen atom, [H] | 100.2 |
| C-H | COP(=O)(OC)Oc1[c]cc(N(C)C)o1 + hydrogen atom, [H] | 121.7 |
| C-H | COP(=O)(OC)Oc1c[c]c(N(C)C)o1 + hydrogen atom, [H] | 120.3 |
| C-H | [CH2]N(C)c1ccc(OP(=O)(OC)OC)o1 + hydrogen atom, [H] | 92.4 |

## COP(=O)(OC)Oc1ccc(N)o1

| bond | radicals formed | bond dissociation enthalpy (kcal/mol) |
| --- | --- | --- |
| C-O | methyl radical, [CH3] + COP([O])(=O)Oc1ccc(N)o1 | 58.9 |
| O-P | methoxy radical, C[O] + CO[P](=O)Oc1ccc(N)o1 | 111.9 |
| O-P | CO[P](=O)OC + Nc1ccc([O])o1 | 61.7 |
| C-O | COP([O])(=O)OC + Nc1cc[c]o1 | 110.3 |
| C-N | COP(=O)(OC)Oc1cc[c]o1 + amino radical, [NH2] | 110.8 |
| C-H | [CH2]OP(=O)(OC)Oc1ccc(N)o1 + hydrogen atom, [H] | 100.2 |
| C-H | COP(=O)(OC)Oc1[c]cc(N)o1 + hydrogen atom, [H] | 122.0 |
| C-H | COP(=O)(OC)Oc1c[c]c(N)o1 + hydrogen atom, [H] | 120.3 |
| N-H | COP(=O)(OC)Oc1ccc([NH])o1 + hydrogen atom, [H] | 76.1 |

## 2-dimethoxyphosphoryloxyfuran, COP(=O)(OC)Oc1ccco1

| bond | radicals formed | bond dissociation enthalpy (kcal/mol) |
| --- | --- | --- |
| C-O | methyl radical, [CH3] + COP([O])(=O)Oc1ccco1 | 70.8 |
| O-P | methoxy radical, C[O] + CO[P](=O)Oc1ccco1 | 112.2 |
| O-P | CO[P](=O)OC + [O]c1ccco1 | 70.0 |
| C-O | COP([O])(=O)OC + [c]1ccco1 | 110.6 |
| C-H | [CH2]OP(=O)(OC)Oc1ccco1 + hydrogen atom, [H] | 100.3 |
| C-H | COP(=O)(OC)Oc1[c]cco1 + hydrogen atom, [H] | 122.4 |
| C-H | COP(=O)(OC)Oc1c[c]co1 + hydrogen atom, [H] | 119.8 |
| C-H | COP(=O)(OC)Oc1cc[c]o1 + hydrogen atom, [H] | 120.7 |

## COP(=O)(OC)c1ccc(C=O)o1

| bond | radicals formed | bond dissociation enthalpy (kcal/mol) |
| --- | --- | --- |
| C-O | methyl radical, [CH3] + COP([O])(=O)c1ccc(C=O)o1 | 91.7 |
| O-P | methoxy radical, C[O] + CO[P](=O)c1ccc(C=O)o1 | 110.4 |
| C-P | CO[P](=O)OC + O=Cc1cc[c]o1 | 108.2 |
| C-C | COP(=O)(OC)c1cc[c]o1 + formyl radical, [CH]=O | 105.1 |
| C-H | [CH2]OP(=O)(OC)c1ccc(C=O)o1 + hydrogen atom, [H] | 99.9 |
| C-H | COP(=O)(OC)c1[c]cc(C=O)o1 + hydrogen atom, [H] | 121.2 |
| C-H | COP(=O)(OC)c1c[c]c(C=O)o1 + hydrogen atom, [H] | 121.2 |
| C-H | COP(=O)(OC)c1ccc([C]=O)o1 + hydrogen atom, [H] | 91.8 |

## COP(=O)(OC)c1ccc(Cc2ccccc2)o1

| bond | radicals formed | bond dissociation enthalpy (kcal/mol) |
| --- | --- | --- |
| C-O | methyl radical, [CH3] + COP([O])(=O)c1ccc(Cc2ccccc2)o1 | 88.7 |
| O-P | methoxy radical, C[O] + CO[P](=O)c1ccc(Cc2ccccc2)o1 | 110.1 |
| C-P | CO[P](=O)OC + [c]1ccc(Cc2ccccc2)o1 | 109.7 |
| C-C | COP(=O)(OC)c1cc[c]o1 + benzyl radical, [CH2]c1ccccc1 | 100.4 |
| C-C | [CH2]c1ccc(P(=O)(OC)OC)o1 + phenyl radical, [c]1ccccc1 | 87.9 |
| C-H | [CH2]OP(=O)(OC)c1ccc(Cc2ccccc2)o1 + hydrogen atom, [H] | 99.4 |
| C-H | COP(=O)(OC)c1[c]cc(Cc2ccccc2)o1 + hydrogen atom, [H] | 120.7 |
| C-H | COP(=O)(OC)c1c[c]c(Cc2ccccc2)o1 + hydrogen atom, [H] | 120.5 |
| C-H | COP(=O)(OC)c1ccc([CH]c2ccccc2)o1 + hydrogen atom, [H] | 80.1 |
| C-H | COP(=O)(OC)c1ccc(Cc2[c]cccc2)o1 + hydrogen atom, [H] | 112.9 |
| C-H | COP(=O)(OC)c1ccc(Cc2c[c]ccc2)o1 + hydrogen atom, [H] | 112.7 |
| C-H | COP(=O)(OC)c1ccc(Cc2cc[c]cc2)o1 + hydrogen atom, [H] | 113.0 |

## 2-dimethoxyphosphorylfuran, COP(=O)(OC)c1ccco1

| bond | radicals formed | bond dissociation enthalpy (kcal/mol) |
| --- | --- | --- |
| C-O | methyl radical, [CH3] + COP([O])(=O)c1ccco1 | 91.1 |
| O-P | methoxy radical, C[O] + CO[P](=O)c1ccco1 | 110.3 |
| C-P | CO[P](=O)OC + [c]1ccco1 | 109.3 |
| C-H | [CH2]OP(=O)(OC)c1ccco1 + hydrogen atom, [H] | 99.4 |
| C-H | COP(=O)(OC)c1[c]cco1 + hydrogen atom, [H] | 121.0 |
| C-H | COP(=O)(OC)c1c[c]co1 + hydrogen atom, [H] | 120.2 |
| C-H | COP(=O)(OC)c1cc[c]o1 + hydrogen atom, [H] | 119.5 |